Conformers, calculated (isolated molecules, atoms numbered as in the SMILES, hydrogens last, from a machine-learned potential, ±0.4 kJ/mol)

CCO[C@@]12[C@H](/C=N\O)CCCC[C@@H]1[C@H](C(C)C)CS[C@H]2O

conformer: shape | ΔE (kJ/mol)
1: C1-C2-O3-C4 85°; C2-O3-C4-C5 -79°; C4-C5-C6-N7 147°; C6-N7-O8-H29 -179°; C13-C14-C15-C16 46°; O3 on C4 axial; C5 on C4 equatorial; C12 on C13 axial; C15 on C14 equatorial; O21 on C20 equatorial | 0.0
2: C1-C2-O3-C4 -160°; C2-O3-C4-C5 88°; C4-C5-C6-N7 107°; C6-N7-O8-H29 179°; C13-C14-C15-C16 48°; O3 on C4 axial; C5 on C4 equatorial; C12 on C13 axial; C15 on C14 equatorial; O21 on C20 equatorial | 5.1
3: C1-C2-O3-C4 168°; C2-O3-C4-C5 -64°; C4-C5-C6-N7 153°; C6-N7-O8-H29 -178°; C13-C14-C15-C16 137°; O3 on C4 axial; C5 on C4 equatorial; C12 on C13 axial; C15 on C14 equatorial; O21 on C20 equatorial | 5.5
4: C1-C2-O3-C4 86°; C2-O3-C4-C5 -80°; C4-C5-C6-N7 147°; C6-N7-O8-H29 -179°; C13-C14-C15-C16 137°; O3 on C4 axial; C5 on C4 equatorial; C12 on C13 axial; C15 on C14 equatorial; O21 on C20 equatorial | 8.4
5: C1-C2-O3-C4 -176°; C2-O3-C4-C5 95°; C4-C5-C6-N7 -100°; C6-N7-O8-H29 176°; C13-C14-C15-C16 46°; O3 on C4 axial; C5 on C4 equatorial; C12 on C13 axial; C15 on C14 equatorial; O21 on C20 equatorial; hydrogen bond O21-H···O8 1.87 Å | 17.7

CCO[C@@]12[C@H](/C=N\O)CCCC[C@H]1[C@H](C(C)C)CS[C@@H]2O

1: C1-C2-O3-C4 -172°; C2-O3-C4-C5 62°; C4-C5-C6-N7 158°; C6-N7-O8-H29 -178°; C13-C14-C15-C16 -179°; O3 on C4 axial; C5 on C4 equatorial; C12 on C13 equatorial; C15 on C14 equatorial; O21 on C20 axial | 0.0
2: C1-C2-O3-C4 -176°; C2-O3-C4-C5 64°; C4-C5-C6-N7 123°; C6-N7-O8-H29 179°; C13-C14-C15-C16 -34°; O3 on C4 axial; C5 on C4 equatorial; C12 on C13 equatorial; C15 on C14 equatorial; O21 on C20 axial | 4.6
3: C1-C2-O3-C4 159°; C2-O3-C4-C5 67°; C4-C5-C6-N7 -93°; C6-N7-O8-H29 180°; C13-C14-C15-C16 180°; O3 on C4 axial; C5 on C4 equatorial; C12 on C13 equatorial; C15 on C14 equatorial; O21 on C20 axial; hydrogen bond O21-H···O8 1.85 Å | 9.3
4: C1-C2-O3-C4 174°; C2-O3-C4-C5 -70°; C4-C5-C6-N7 102°; C6-N7-O8-H29 178°; C13-C14-C15-C16 96°; O3 on C4 axial; C5 on C4 equatorial; C12 on C13 equatorial; C15 on C14 equatorial; O21 on C20 axial | 11.7
5: C1-C2-O3-C4 -166°; C2-O3-C4-C5 66°; C4-C5-C6-N7 153°; C6-N7-O8-H29 -178°; C13-C14-C15-C16 -173° | 14.8

COCC[C@@H](O)[C@H](O)C#N

1: C1-O2-C3-C4 179°; O2-C3-C4-C5 -58°; C3-C4-C5-O6 72°; C4-C5-O6-H19 -45°; C4-C5-C7-O8 -174°; hydrogen bond O6-H···O2 1.92 Å; hydrogen bond O8-H···O6 2.11 Å | 0.0
2: C1-O2-C3-C4 178°; O2-C3-C4-C5 -62°; C3-C4-C5-O6 68°; C4-C5-O6-H19 -39°; C4-C5-C7-O8 -67°; hydrogen bond O6-H···O2 1.89 Å; hydrogen bond O8-H···O6 2.17 Å | 1.7
3: C1-O2-C3-C4 -82°; O2-C3-C4-C5 -60°; C3-C4-C5-O6 65°; C4-C5-O6-H19 -45°; C4-C5-C7-O8 -176°; hydrogen bond O6-H···O2 1.92 Å; hydrogen bond O8-H···O6 2.13 Å | 6.1
4: C1-O2-C3-C4 -174°; O2-C3-C4-C5 -72°; C3-C4-C5-O6 -56°; C4-C5-O6-H19 98°; C4-C5-C7-O8 -79°; hydrogen bond O6-H···O8 2.13 Å; hydrogen bond O8-H···O2 1.77 Å | 6.2
5: C1-O2-C3-C4 -179°; O2-C3-C4-C5 61°; C3-C4-C5-O6 66°; C4-C5-O6-H19 -161°; C4-C5-C7-O8 -63°; hydrogen bond O8-H···O6 2.28 Å | 6.5

CO[C@@H]1C[C@H](S)CO1

1: C1-O2-C3-C4 177°; C4-C5-S6-H16 -55° | 0.0
2: C1-O2-C3-C4 -179°; C4-C5-S6-H16 -56° | 0.6
3: C1-O2-C3-C4 -178°; C4-C5-S6-H16 175° | 1.7
4: C1-O2-C3-C4 -177°; C4-C5-S6-H16 71° | 4.7

CC(=O)OCOC(=S)CCCO

1: C1-C2-O4-C5 179°; C2-O4-C5-O6 -77°; O4-C5-O6-C7 170°; C5-O6-C7-S8 6°; O6-C7-C9-C10 74° | 0.0
2: C1-C2-O4-C5 -179°; C2-O4-C5-O6 72°; O4-C5-O6-C7 -166°; C5-O6-C7-S8 -13°; O6-C7-C9-C10 -52°; hydrogen bond O12-H···O3 2.22 Å | 2.4
3: C1-C2-O4-C5 -180°; C2-O4-C5-O6 79°; O4-C5-O6-C7 -177°; C5-O6-C7-S8 -4°; O6-C7-C9-C10 -95° | 7.2
4: C1-C2-O4-C5 -178°; C2-O4-C5-O6 77°; O4-C5-O6-C7 78°; C5-O6-C7-S8 5°; O6-C7-C9-C10 60° | 8.2
5: C1-C2-O4-C5 -179°; C2-O4-C5-O6 78°; O4-C5-O6-C7 -178°; C5-O6-C7-S8 -4°; O6-C7-C9-C10 -79° | 8.2

CSc1cc2ccc(CO)cc2o1

1: C1-S2-C3-C4 123°; C7-C8-C9-O10 53°; C8-C9-O10-H22 53° | 0.0
2: C1-S2-C3-C4 128°; C7-C8-C9-O10 -132°; C8-C9-O10-H22 56° | 0.3
3: C1-S2-C3-C4 1°; C7-C8-C9-O10 -58°; C8-C9-O10-H22 -53° | 1.1
4: C1-S2-C3-C4 -125°; C7-C8-C9-O10 -176°; C8-C9-O10-H22 -175° | 3.4
5: C1-S2-C3-C4 0°; C7-C8-C9-O10 -34°; C8-C9-O10-H22 172° | 6.6